## Computed reaction energies (isolated molecules, 298.15 K, from a machine-learned potential, ±0.6 kcal/mol)

reaction: type; reaction enthalpy (kcal/mol); Gibbs energy of reaction (kcal/mol)
- N#CN1CCN(N)C(Cl)C1 + Cl (hydrogen chloride) → N#CN1CCN(N)CC1 + ClCl (chlorine): reverse of the chlorination of a saturated carbon; 30.5; 29.8
- N#CN1CCN(N)CC1Cl + Cl (hydrogen chloride) → N#CN1CCN(N)CC1 + ClCl (chlorine): reverse of the chlorination of a saturated carbon; 30.0; 29.4
- NC(=O)N1CCN(N)CC1 → N#CN1CCN(N)CC1 + O (water): reverse of the addition of water to the C≡N bond; 29.6; 17.8